Bonds broken and formed, calculated (isolated molecules, 298.15 K, bond dissociation enthalpies in kcal/mol, ±0.5 kcal/mol):

CP(C)C1CCNC1N + CCl (chloromethane) → C (methane) + CP(C)C1(Cl)CCNC1N; broken H-C in CP(C)C1CCNC1N 93.4, C-Cl in CCl (chloromethane) 83.6; formed H-C in C (methane) 104.7, C-Cl in CP(C)C1(Cl)CCNC1N 80.8; ΔH 177.0 - 185.5 = -8.5 kcal/mol